# Enthalpies of homolysis (computed, isolated molecules, 298.15 K, some bonds left out, from a machine-learned potential, ±0.02 eV)

## CSc1cc2cccc(N(C)C)c2[nH]1

| bond | radicals formed | enthalpy of homolysis (eV) |
| --- | --- | --- |
| C-S | [CH3] + CN(C)c1cccc2cc([S])[nH]c12 | 2.550 |
| C-S | C[S] + CN(C)c1cccc2c[c][nH]c12 | 4.048 |
| C-N | CSc1cc2ccc[c]c2[nH]1 + C[N]C | 4.142 |
| C-N | C[N]c1cccc2cc(SC)[nH]c12 + [CH3] | 2.818 |
| C-H | [CH2]Sc1cc2cccc(N(C)C)c2[nH]1 + [H] | 4.100 |
| C-H | CSc1[c]c2cccc(N(C)C)c2[nH]1 + [H] | 5.208 |
| C-H | CSc1cc2[c]ccc(N(C)C)c2[nH]1 + [H] | 4.932 |
| C-H | CSc1cc2c[c]cc(N(C)C)c2[nH]1 + [H] | 4.883 |
| C-H | CSc1cc2cc[c]c(N(C)C)c2[nH]1 + [H] | 4.888 |
| C-H | [CH2]N(C)c1cccc2cc(SC)[nH]c12 + [H] | 3.937 |
| N-H | CSC1=Cc2cccc(N(C)C)c2[N]1 + [H] | 3.791 |

## COC(C)(C)CCc1ccccc1

| bond | radicals formed | enthalpy of homolysis (eV) |
| --- | --- | --- |
| C-O | [CH3] + CC(C)([O])CCc1ccccc1 | 3.588 |
| C-O | C[O] + C[C](C)CCc1ccccc1 | 3.673 |
| C-C | CO[C](C)CCc1ccccc1 + [CH3] | 3.688 |
| C-C | CO[C](C)C + [CH2]Cc1ccccc1 | 3.699 |
| C-C | [CH2]C(C)(C)OC + [CH2]c1ccccc1 | 3.368 |
| C-C | [CH2]CC(C)(C)OC + [c]1ccccc1 | 4.438 |
| C-H | [CH2]OC(C)(C)CCc1ccccc1 + [H] | 4.121 |
| C-H | [CH2]C(C)(CCc1ccccc1)OC + [H] | 4.436 |
| C-H | COC(C)(C)[CH]Cc1ccccc1 + [H] | 4.283 |
| C-H | COC(C)(C)C[CH]c1ccccc1 + [H] | 3.816 |
| C-H | COC(C)(C)CCc1[c]cccc1 + [H] | 4.876 |
| C-H | COC(C)(C)CCc1c[c]ccc1 + [H] | 4.874 |
| C-H | COC(C)(C)CCc1cc[c]cc1 + [H] | 4.895 |

## C=CC(O)C(=O)CC1CC1

| bond | radicals formed | enthalpy of homolysis (eV) |
| --- | --- | --- |
| C-C | [CH]=C + O=C([CH]O)CC1CC1 | 3.554 |
| C-O | C=C[CH]C(=O)CC1CC1 + [OH] | 3.366 |
| C-C | C=C[CH]O + O=[C]CC1CC1 | 2.858 |
| C-C | [CH2]C(=O)C(O)C=C + [CH]1CC1 | 4.007 |
| C-H | [CH]=CC(O)C(=O)CC1CC1 + [H] | 4.831 |
| C-H | C=[C]C(O)C(=O)CC1CC1 + [H] | 4.738 |
| C-H | C=C[C](O)C(=O)CC1CC1 + [H] | 3.043 |
| O-H | C=CC([O])C(=O)CC1CC1 + [H] | 4.618 |
| C-H | C=CC(O)C(=O)[CH]C1CC1 + [H] | 3.775 |
| C-H | C=CC(O)C(=O)C[C]1CC1 + [H] | 4.646 |
| C-H | C=CC(O)C(=O)CC1[CH]C1 + [H] | 4.732 |

## CCC(N)CC(=O)O

| bond | radicals formed | enthalpy of homolysis (eV) |
| --- | --- | --- |
| C-C | [CH3] + [CH2]C(N)CC(=O)O | 3.909 |
| C-C | [CH2]C + N[CH]CC(=O)O | 3.565 |
| C-N | CC[CH]CC(=O)O + [NH2] | 3.794 |
| C-C | CC[CH]N + [CH2]C(=O)O | 3.515 |
| C-C | [CH2]C(N)CC + O=[C]O | 4.108 |
| C-O | CCC(N)C[C]=O + [OH] | 4.765 |
| C-H | [CH2]CC(N)CC(=O)O + [H] | 4.374 |
| C-H | C[CH]C(N)CC(=O)O + [H] | 4.297 |
| C-H | CC[C](N)CC(=O)O + [H] | 4.032 |
| N-H | CCC([NH])CC(=O)O + [H] | 4.419 |
| C-H | CCC(N)[CH]C(=O)O + [H] | 4.131 |
| O-H | CCC(N)CC([O])=O + [H] | 4.782 |

## COc1ccncc1NC(C)=O

| bond | radicals formed | enthalpy of homolysis (eV) |
| --- | --- | --- |
| C-O | [CH3] + CC(=O)Nc1cnccc1[O] | 2.712 |
| C-O | C[O] + CC(=O)Nc1[c]ccnc1 | 4.497 |
| C-N | COc1[c]cncc1 + CC([NH])=O | 4.758 |
| C-N | COc1ccncc1[NH] + C[C]=O | 3.551 |
| C-C | COc1ccncc1N[C]=O + [CH3] | 3.831 |
| C-H | [CH2]Oc1ccncc1NC(C)=O + [H] | 4.286 |
| C-H | COc1[c]cncc1NC(C)=O + [H] | 4.893 |
| C-H | COc1c[c]ncc1NC(C)=O + [H] | 4.650 |
| C-H | COc1ccn[c]c1NC(C)=O + [H] | 4.702 |
| N-H | COc1ccncc1[N]C(C)=O + [H] | 4.215 |
| C-H | [CH2]C(=O)Nc1cnccc1OC + [H] | 4.247 |

## CC(C)CNS(=O)(=O)c1cccc([N+](=O)[O-])c1

| bond | radicals formed | enthalpy of homolysis (eV) |
| --- | --- | --- |
| C-C | [CH3] + C[CH]CNS(=O)(=O)c1cccc([N+](=O)[O-])c1 | 3.870 |
| C-C | C[CH]C + [CH2]NS(=O)(=O)c1cccc([N+](=O)[O-])c1 | 3.666 |
| C-N | [CH2]C(C)C + [NH]S(=O)(=O)c1cccc([N+](=O)[O-])c1 | 3.959 |
| N-S | CC(C)C[NH] + O=[N+]([O-])c1cccc([S](=O)=O)c1 | 3.283 |
| C-S | CC(C)CN[S](=O)=O + O=[N+]([O-])c1c[c]ccc1 | 3.623 |
| C-H | [CH2]C(C)CNS(=O)(=O)c1cccc([N+](=O)[O-])c1 + [H] | 4.429 |
| C-H | C[C](C)CNS(=O)(=O)c1cccc([N+](=O)[O-])c1 + [H] | 4.221 |
| C-H | CC(C)[CH]NS(=O)(=O)c1cccc([N+](=O)[O-])c1 + [H] | 4.126 |
| N-H | CC(C)C[N]S(=O)(=O)c1cccc([N+](=O)[O-])c1 + [H] | 4.379 |
| C-H | CC(C)CNS(=O)(=O)c1[c]ccc([N+](=O)[O-])c1 + [H] | 4.989 |
| C-H | CC(C)CNS(=O)(=O)c1c[c]cc([N+](=O)[O-])c1 + [H] | 4.938 |
| C-H | CC(C)CNS(=O)(=O)c1cc[c]c([N+](=O)[O-])c1 + [H] | 5.029 |
| C-H | CC(C)CNS(=O)(=O)c1[c]c([N+](=O)[O-])ccc1 + [H] | 5.057 |
| C-N | CC(C)CNS(=O)(=O)c1c[c]ccc1 + O=[N+][O-] | 3.126 |